**Computed conformers (gas phase, atoms numbered as in the SMILES, hydrogens last, machine-learned potential, ±0.1 kcal/mol)**

C[S@](=O)[C@H]1C[C@H]1/C=C/S(C)(=O)=O

conformer: shape | energy above the lowest (kcal/mol)
- 1: C1-S2-C4-C5 93°; C5-C6-C7-C8 -22°; C7-C8-S9-C10 -109° | 0.00
- 2: C1-S2-C4-C5 -153°; C5-C6-C7-C8 -152°; C7-C8-S9-C10 -112° | 0.12
- 3: C1-S2-C4-C5 94°; C5-C6-C7-C8 129°; C7-C8-S9-C10 102° | 1.00
- 4: C1-S2-C4-C5 -158°; C5-C6-C7-C8 -19°; C7-C8-S9-C10 -113° | 1.71

C[S@](=O)[C@H]1C[C@H]1/C=C\[N+](=O)[O-]

- 1: C1-S2-C4-C5 91°; C5-C6-C7-C8 -154°; C7-C8-N9-O10 -11° | 0.00
- 2: C1-S2-C4-C5 -157°; C5-C6-C7-C8 -171°; C7-C8-N9-O10 -18° | 1.77